**Conformers (computed, isolated molecules, atoms numbered as in the SMILES, hydrogens last, from a machine-learned potential, ±0.1 kcal/mol)**

O=C(O)[C@@H]1CSC[C@@H]2[C@H]([N+](=O)[O-])CC[C@@]21Sc1ncsn1

conformer	shape	relative energy (kcal/mol)
1	O1-C2-O3-H22 2°; O1-C2-C4-C5 61°; C8-C9-N10-O11 75°; C14-C15-S16-C17 178°; C15-S16-C17-N18 -17°; C2 on C4 equatorial; C9 on C8 equatorial; C14 on C15 axial; S16 on C15 equatorial	0.00
2	O1-C2-O3-H22 -1°; O1-C2-C4-C5 -110°; C8-C9-N10-O11 73°; C14-C15-S16-C17 172°; C15-S16-C17-N18 176°; C2 on C4 equatorial; C9 on C8 equatorial; C14 on C15 axial; S16 on C15 equatorial	0.31
3	O1-C2-O3-H22 -1°; O1-C2-C4-C5 -112°; C8-C9-N10-O11 73°; C14-C15-S16-C17 173°; C15-S16-C17-N18 -6°; C2 on C4 equatorial; C9 on C8 equatorial; C14 on C15 axial; S16 on C15 equatorial	1.22
4	O1-C2-O3-H22 1°; O1-C2-C4-C5 88°; C8-C9-N10-O11 75°; C14-C15-S16-C17 -53°; C15-S16-C17-N18 71°; C2 on C4 equatorial; C9 on C8 equatorial; C14 on C15 axial; S16 on C15 equatorial	1.83
5	O1-C2-O3-H22 1°; O1-C2-C4-C5 91°; C8-C9-N10-O11 76°; C14-C15-S16-C17 -48°; C15-S16-C17-N18 -110°; C2 on C4 equatorial; C9 on C8 equatorial; C14 on C15 axial; S16 on C15 equatorial	2.25

O=C(O)[C@@H]1CSC[C@H]2[C@@H]([N+](=O)[O-])CC[C@@]12Sc1ncsn1

conformer	shape	relative energy (kcal/mol)
1	O1-C2-O3-H22 0°; O1-C2-C4-C5 105°; C8-C9-N10-O11 107°; C14-C15-S16-C17 -153°; C15-S16-C17-N18 57°; C2 on C4 axial; C9 on C8 equatorial; C14 on C15 axial; S16 on C15 equatorial	0.00
2	O1-C2-O3-H22 -1°; O1-C2-C4-C5 109°; C8-C9-N10-O11 104°; C14-C15-S16-C17 44°; C15-S16-C17-N18 46°; C2 on C4 axial; C9 on C8 equatorial; C14 on C15 axial; S16 on C15 equatorial	0.08
3	O1-C2-O3-H22 -1°; O1-C2-C4-C5 -88°; C8-C9-N10-O11 -73°; C14-C15-S16-C17 62°; C15-S16-C17-N18 -177°; C2 on C4 axial; C9 on C8 equatorial; C14 on C15 axial; S16 on C15 equatorial	0.34
4	O1-C2-O3-H22 3°; O1-C2-C4-C5 32°; C8-C9-N10-O11 101°; C14-C15-S16-C17 59°; C15-S16-C17-N18 -24°; C2 on C4 equatorial; C9 on C8 axial; C14 on C15 equatorial; S16 on C15 axial	0.58
5	O1-C2-O3-H22 5°; O1-C2-C4-C5 24°; C8-C9-N10-O11 83°; C14-C15-S16-C17 57°; C15-S16-C17-N18 167°	0.84